Conformers, computed (gas phase, atoms numbered as in the SMILES, hydrogens last, ±0.4 kJ/mol)

**CO[C@]1(C(=O)CS(C)(=O)=O)C[C@@H]2N[C@]2(Cl)C1**

conformer	shape	energy above the lowest (kJ/mol)
1	C1-O2-C3-C4 178°; O2-C3-C4-O5 138°; C3-C4-C6-S7 -123°; C4-C6-S7-C8 -69°	0.0
2	C1-O2-C3-C4 -105°; O2-C3-C4-O5 -166°; C3-C4-C6-S7 100°; C4-C6-S7-C8 71°	1.5
3	C1-O2-C3-C4 -73°; O2-C3-C4-O5 129°; C3-C4-C6-S7 -120°; C4-C6-S7-C8 -71°	2.0
4	C1-O2-C3-C4 -66°; O2-C3-C4-O5 134°; C3-C4-C6-S7 -119°; C4-C6-S7-C8 -69°	3.3
5	C1-O2-C3-C4 80°; O2-C3-C4-O5 -143°; C3-C4-C6-S7 -125°; C4-C6-S7-C8 -70°	5.5

**CO[C@]1(C(=O)CSc2nnno2)C[C@H](F)[C@H]([N+](=O)[O-])CN1**

conformer	shape	energy above the lowest (kJ/mol)
1	C1-O2-C3-C4 -68°; O2-C3-C4-O5 113°; C3-C4-C6-S7 -179°; C4-C6-S7-C8 -72°; C6-S7-C8-N9 -6°; O2 on C3 axial; C4 on C3 equatorial; F15 on C14 axial; N17 on C16 equatorial	0.0
2	C1-O2-C3-C4 73°; O2-C3-C4-O5 -107°; C3-C4-C6-S7 -168°; C4-C6-S7-C8 179°; C6-S7-C8-N9 2°; O2 on C3 axial; C4 on C3 equatorial; F15 on C14 axial; N17 on C16 equatorial	3.5
3	C1-O2-C3-C4 -73°; O2-C3-C4-O5 150°; C3-C4-C6-S7 -171°; C4-C6-S7-C8 179°; C6-S7-C8-N9 1°; O2 on C3 axial; C4 on C3 equatorial; F15 on C14 axial; N17 on C16 equatorial	4.3
4	C1-O2-C3-C4 76°; O2-C3-C4-O5 -14°; C3-C4-C6-S7 -155°; C4-C6-S7-C8 64°; C6-S7-C8-N9 0°; O2 on C3 axial; C4 on C3 equatorial; F15 on C14 axial; N17 on C16 equatorial	6.9
5	C1-O2-C3-C4 75°; O2-C3-C4-O5 -149°; C3-C4-C6-S7 56°; C4-C6-S7-C8 -111°; C6-S7-C8-N9 -15°; O2 on C3 axial; C4 on C3 equatorial; F15 on C14 axial; N17 on C16 equatorial	9.3

**CO[C@]1(C(=O)CSc2nnno2)C[C@H](F)[C@@H]([N+](=O)[O-])CN1**

conformer	shape	energy above the lowest (kJ/mol)
1	C1-O2-C3-C4 -68°; O2-C3-C4-O5 -16°; C3-C4-C6-S7 -149°; C4-C6-S7-C8 64°; C6-S7-C8-N9 -1°; O2 on C3 axial; C4 on C3 equatorial; F15 on C14 axial; N17 on C16 axial; hydrogen bond N21-H···N9 2.28 Å	0.0
2	C1-O2-C3-C4 69°; O2-C3-C4-O5 -119°; C3-C4-C6-S7 179°; C4-C6-S7-C8 -71°; C6-S7-C8-N9 -2°; O2 on C3 equatorial; C4 on C3 axial; F15 on C14 equatorial; N17 on C16 equatorial	8.5
3	C1-O2-C3-C4 77°; O2-C3-C4-O5 -14°; C3-C4-C6-S7 163°; C4-C6-S7-C8 -65°; C6-S7-C8-N9 -2°; O2 on C3 axial; C4 on C3 equatorial; F15 on C14 axial; N17 on C16 axial	9.2
4	C1-O2-C3-C4 68°; O2-C3-C4-O5 -116°; C3-C4-C6-S7 -166°; C4-C6-S7-C8 173°; C6-S7-C8-N9 1°; O2 on C3 equatorial; C4 on C3 axial; F15 on C14 equatorial; N17 on C16 equatorial	16.2
5	C1-O2-C3-C4 180°; O2-C3-C4-O5 -158°; C3-C4-C6-S7 62°; C4-C6-S7-C8 60°; C6-S7-C8-N9 -140°; O2 on C3 equatorial; C4 on C3 axial; F15 on C14 equatorial; N17 on C16 equatorial	17.5

**CO[C@]1(C(=O)CSc2nnno2)C[C@@H](F)[C@H]([N+](=O)[O-])CN1**

conformer	shape	energy above the lowest (kJ/mol)
1	C1-O2-C3-C4 -178°; O2-C3-C4-O5 -154°; C3-C4-C6-S7 157°; C4-C6-S7-C8 -69°; C6-S7-C8-N9 -2°	0.0
2	C1-O2-C3-C4 -72°; O2-C3-C4-O5 149°; C3-C4-C6-S7 -170°; C4-C6-S7-C8 66°; C6-S7-C8-N9 -175°; O2 on C3 axial; C4 on C3 equatorial; F15 on C14 equatorial; N17 on C16 equatorial	0.2
3	C1-O2-C3-C4 73°; O2-C3-C4-O5 -101°; C3-C4-C6-S7 -51°; C4-C6-S7-C8 -178°; C6-S7-C8-N9 -3°; O2 on C3 axial; C4 on C3 equatorial; F15 on C14 equatorial; N17 on C16 equatorial	10.5
4	C1-O2-C3-C4 -67°; O2-C3-C4-O5 147°; C3-C4-C6-S7 -108°; C4-C6-S7-C8 111°; C6-S7-C8-N9 -175°; O2 on C3 axial; C4 on C3 equatorial; F15 on C14 equatorial; N17 on C16 equatorial	11.7
5	C1-O2-C3-C4 -174°; O2-C3-C4-O5 130°; C3-C4-C6-S7 -174°; C4-C6-S7-C8 -74°; C6-S7-C8-N9 -5°	14.2

**CO[C@]1(C(=O)CSc2nnno2)C[C@@H](F)[C@@H]([N+](=O)[O-])CN1**

conformer	shape	energy above the lowest (kJ/mol)
1	C1-O2-C3-C4 179°; O2-C3-C4-O5 104°; C3-C4-C6-S7 168°; C4-C6-S7-C8 -178°; C6-S7-C8-N9 -2°; O2 on C3 equatorial; C4 on C3 axial; F15 on C14 axial; N17 on C16 equatorial	0.0
2	C1-O2-C3-C4 -180°; O2-C3-C4-O5 105°; C3-C4-C6-S7 160°; C4-C6-S7-C8 77°; C6-S7-C8-N9 9°; O2 on C3 equatorial; C4 on C3 axial; F15 on C14 axial; N17 on C16 equatorial	5.0
3	C1-O2-C3-C4 71°; O2-C3-C4-O5 -103°; C3-C4-C6-S7 -168°; C4-C6-S7-C8 176°; C6-S7-C8-N9 1°; O2 on C3 axial; C4 on C3 equatorial; F15 on C14 equatorial; N17 on C16 axial	8.8
4	C1-O2-C3-C4 -71°; O2-C3-C4-O5 125°; C3-C4-C6-S7 -179°; C4-C6-S7-C8 -71°; C6-S7-C8-N9 -4°	11.1
5	C1-O2-C3-C4 178°; O2-C3-C4-O5 127°; C3-C4-C6-S7 -171°; C4-C6-S7-C8 -73°; C6-S7-C8-N9 -7°	19.9

**CO[C@]1(C(=O)Cl)[C@H](C#N)[C@](O)(F)[C@H](NO)C[C@@H](C)[C@@]1(F)NC(C)=O**

conformer	shape	energy above the lowest (kJ/mol)
1	C1-O2-C3-C4 75°; O2-C3-C4-O5 -171°; C7-C10-O11-H29 152°; C10-C13-N14-O15 162°; C13-N14-O15-H32 -126°; hydrogen bond N21-H···O5 2.01 Å	0.0
2	C1-O2-C3-C4 60°; O2-C3-C4-O5 -130°; C7-C10-O11-H29 167°; C10-C13-N14-O15 168°; C13-N14-O15-H32 -123°; hydrogen bond N21-H···O2 1.96 Å	2.6
3	C1-O2-C3-C4 61°; O2-C3-C4-O5 -133°; C7-C10-O11-H29 162°; C10-C13-N14-O15 68°; C13-N14-O15-H32 -138°; hydrogen bond O11-H···O15 1.81 Å; hydrogen bond N21-H···O2 1.99 Å	16.7
4	C1-O2-C3-C4 57°; O2-C3-C4-O5 -133°; C7-C10-O11-H29 166°; C10-C13-N14-O15 -91°; C13-N14-O15-H32 97°	20.5
5	C1-O2-C3-C4 63°; O2-C3-C4-O5 -137°; C7-C10-O11-H29 173°; C10-C13-N14-O15 55°; C13-N14-O15-H32 117°; hydrogen bond O11-H···O15 1.82 Å	27.2